Calculated vibrations of Cc1ccc(Cc2cccc(C(F)F)c2)cc1, C15H14F2 (gas phase, harmonic)

Frequencies (harmonic, cm-1): 7, 9, 15, 31, 43, 118, 138, 182, 207, 267, 293, 329, 337, 370, 413, 428, 443, 489, 501, 531, 558, 606, 651, 671, 708, 724, 764, 789, 818, 837, 852, 854, 901, 932, 947, 959, 972, 984, 999, 1010, 1018, 1041, 1065, 1096, 1114, 1128, 1133, 1184, 1193, 1198, 1203, 1228, 1245, 1273, 1303, 1328, 1341, 1347, 1360, 1392, 1404, 1418, 1443, 1474, 1488, 1496, 1503, 1528, 1555, 1624, 1641, 1661, 1666, 3036, 3038, 3079, 3086, 3105, 3127, 3163, 3166, 3175, 3178, 3180, 3183, 3197, 3218
Zero-point energy: 6.801 eV
Entropy at 298.15 K (vibrations below 60 cm^-1 counted as 60): 522.0 J/(mol K)
Rotational constants (GHz): 0.779, 0.238, 0.207